# Conformers (calculated, isolated molecules, atoms numbered as in the SMILES, hydrogens last, machine-learned potential, ±0.1 kcal/mol)

## C=C/C=C(/CN)C(=O)c1ccc(C)cc1

conformer: shape, energy above the lowest (kcal/mol)
1: C1-C2-C3-C4 -179°; C3-C4-C5-N6 100°; C4-C5-N6-H22 56°; C3-C4-C7-O8 -126°; C4-C7-C9-C10 12°, 0.00
2: C1-C2-C3-C4 179°; C3-C4-C5-N6 -100°; C4-C5-N6-H22 58°; C3-C4-C7-O8 125°; C4-C7-C9-C10 -12°, 0.01
3: C1-C2-C3-C4 -180°; C3-C4-C5-N6 -128°; C4-C5-N6-H22 -67°; C3-C4-C7-O8 -131°; C4-C7-C9-C10 18°, 0.09
4: C1-C2-C3-C4 180°; C3-C4-C5-N6 -5°; C4-C5-N6-H22 169°; C3-C4-C7-O8 122°; C4-C7-C9-C10 173°, 0.60
5: C1-C2-C3-C4 178°; C3-C4-C5-N6 -128°; C4-C5-N6-H22 66°; C3-C4-C7-O8 56°; C4-C7-C9-C10 -155°, 1.23

## CC(=O)NCS(=O)(=O)NCC(N)=O

1: C1-C2-N4-C5 -171°; C2-N4-C5-S6 99°; N4-C5-S6-O7 60°; C5-S6-N9-C10 -62°; S6-N9-C10-C11 139°; hydrogen bond N9-H···O13 2.09 Å, 0.00
2: C1-C2-N4-C5 -177°; C2-N4-C5-S6 101°; N4-C5-S6-O7 42°; C5-S6-N9-C10 -107°; S6-N9-C10-C11 139°; hydrogen bond N12-H···O3 1.96 Å, 1.35
3: C1-C2-N4-C5 172°; C2-N4-C5-S6 -71°; N4-C5-S6-O7 -28°; C5-S6-N9-C10 67°; S6-N9-C10-C11 142°; hydrogen bond N9-H···O3 2.18 Å, 2.72

## C#CCC#CCO

1: C5-C6-O7-H13 -49°, 0.00
2: C5-C6-O7-H13 47°, 0.07
3: C5-C6-O7-H13 -50°, 0.09
4: C5-C6-O7-H13 51°, 0.21
5: C5-C6-O7-H13 179°, 1.69

## CC#CCC(=O)/N=C/OC

1: C3-C4-C5-O6 126°; C4-C5-N7-C8 142°; N7-C8-O9-C10 -2°, 0.00
2: C3-C4-C5-O6 126°; C4-C5-N7-C8 142°; N7-C8-O9-C10 -2°, 0.01
3: C3-C4-C5-O6 124°; C4-C5-N7-C8 141°; N7-C8-O9-C10 -2°, 0.01
4: C3-C4-C5-O6 -5°; C4-C5-N7-C8 -151°; N7-C8-O9-C10 2°, 0.27
5: C3-C4-C5-O6 1°; C4-C5-N7-C8 179°; N7-C8-O9-C10 0°, 0.56